Enthalpies of isomers (computed, isolated molecules, 298.15 K):

**C8H9F3O3S (±0.011 eV)**

| isomer | enthalpy above the lowest of these (eV) |
| --- | --- |
| O[C@@H](COC(F)(F)F)[C@@H](O)c1cccs1 | 0.000 |
| O[C@H](COC(F)(F)F)[C@@H](O)c1cccs1 | 0.038 |

**C7H10BNO2S (±0.01 eV)**

| isomer | enthalpy above the lowest of these (eV) |
| --- | --- |
| C=C[C@@H](CC#N)S/C=C/B(O)O | 0.000 |
| C=C[C@@H](CC#N)S/C=C\B(O)O | 0.016 |

**C13H17NO2 (±0.011 eV)**

| isomer | enthalpy above the lowest of these (eV) |
| --- | --- |
| CN(C)/C(O)=C/C(=O)CCc1ccccc1 | 0.000 |
| CN(C)/C(O)=C\C(=O)CCc1ccccc1 | 0.798 |

**C14H11ClF2 (±0.03 eV)**

| isomer | enthalpy above the lowest of these (eV) |
| --- | --- |
| FC(F)Cc1cccc(-c2ccc(Cl)cc2)c1 | 0.000 |
| FC(F)c1cccc(Cc2ccc(Cl)cc2)c1 | 0.228 |
| Fc1ccc(C[C@@H](F)c2ccc(Cl)cc2)cc1 | 0.381 |

**C16H20F4O2Si (±0.014 eV)**

| isomer | enthalpy above the lowest of these (eV) |
| --- | --- |
| C=C[C@@H](F)[Si@](C)(CC(F)(F)F)C(=O)c1cc(C)ccc1OCC | 0.000 |
| C=C[C@@H](F)[Si@@](C)(CC(F)(F)F)C(=O)c1cc(C)ccc1OCC | 0.032 |

**C9H12N7O2P (±0.013 eV)**

| isomer | enthalpy above the lowest of these (eV) |
| --- | --- |
| CP(C)O/N=C(/CC(=O)c1nc[nH]n1)c1cnn[nH]1 | 0.000 |
| CP(C)O/N=C(\CC(=O)c1nc[nH]n1)c1cnn[nH]1 | 0.041 |

**C9H15O2P (±0.01 eV)**

| isomer | enthalpy above the lowest of these (eV) |
| --- | --- |
| CC(=O)O/C=C(\C1CC1)P(C)C | 0.000 |
| CC(=O)O/C=C(/C1CC1)P(C)C | 0.012 |

**C8H10ClN3O6 (±0.012 eV)**

| isomer | enthalpy above the lowest of these (eV) |
| --- | --- |
| O=C(N[C@@]1([N+](=O)[O-])C[C@@H]([N+](=O)[O-])[C@@H]1Cl)[C@@H]1C[C@@H]1O | 0.000 |
| O=C(N[C@@]1([N+](=O)[O-])C[C@@H]([N+](=O)[O-])[C@@H]1Cl)[C@@H]1C[C@H]1O | 0.044 |
| O=C(N[C@@]1([N+](=O)[O-])C[C@@H]([N+](=O)[O-])[C@H]1Cl)[C@H]1C[C@@H]1O | 0.110 |
| O=C(N[C@@]1([N+](=O)[O-])C[C@@H]([N+](=O)[O-])[C@H]1Cl)[C@H]1C[C@H]1O | 0.120 |